Relaxed molecules: calculated positions (Å); atoms in no particular order

atom	x (Å)	y (Å)	z (Å)
C1	0.275	2.297	1.487
H2	-2.864	-0.701	-0.569
H3	-0.081	1.598	2.242
H4	-0.041	-2.872	-0.169
N5	0.234	-1.964	-0.525
O6	-0.904	-0.737	1.201
H7	1.034	2.940	1.938
H8	-1.276	1.010	-0.818
H9	0.721	3.216	-1.633
C10	-2.113	-1.466	-0.761
H11	-2.022	-1.601	-1.838
H12	1.116	-1.718	-0.096
H13	-1.256	-1.540	1.599
C14	1.551	2.611	-1.262
C15	2.423	0.340	0.564
Si16	0.966	1.380	0.019
H17	2.143	-0.353	1.358
H18	-0.123	0.195	-1.864
H19	-3.084	-4.651	0.918
C20	-2.527	-2.721	-0.133
H21	-0.564	2.931	1.193
C22	-2.810	-3.745	0.438
C23	-0.766	-0.974	-0.204
C24	-0.391	0.366	-0.819
H25	2.295	3.290	-0.844
H26	3.208	0.988	0.958
H27	2.854	-0.229	-0.263
H28	2.002	2.106	-2.117

Bonds of each atom but hydrogen, with their lengths:
C1: H3 1.089, H7 1.092, Si16 1.864, H21 1.092
N5: H4 1.013, H12 1.011, C23 1.443
O6: H13 0.963, C23 1.432
C10: H2 1.089, H11 1.089, C20 1.463, C23 1.538
C14: H9 1.092, Si16 1.870, H25 1.091, H28 1.091
C15: Si16 1.871, H17 1.090, H26 1.091, H27 1.092
Si16: C1 1.864, C14 1.870, C15 1.871, C24 1.890
C20: C10 1.463, C22 1.206
C22: H19 1.061, C20 1.206
C23: N5 1.443, O6 1.432, C10 1.538, C24 1.521
C24: H8 1.095, Si16 1.890, H18 1.092, C23 1.521

Triple bond: C20#C22

SMILES: C#CC[C@](N)(O)C[Si](C)(C)C

Atoms in the order of the SMILES: C22, C20, C10, C23, N5, O6, C24, Si16, C14, C1, C15

---

atom	x (Å)	y (Å)	z (Å)
F1	-1.982	3.439	-3.900
O2	1.148	-1.468	-0.953
H3	0.232	-2.123	3.353
C4	-1.579	0.089	-1.496
H5	1.665	-3.103	3.622
C6	1.255	-2.292	3.020
H7	3.568	-1.925	1.323
H8	-1.686	-0.914	-1.889
C9	-0.974	1.568	0.299
H10	0.867	-0.701	-1.468
H11	-1.200	-1.805	0.323
H12	-2.310	1.030	-3.283
P13	1.284	-2.844	1.270
C14	-2.235	3.635	-2.601
H15	-1.233	3.663	-0.085
C16	-1.332	2.662	-0.477
H17	1.850	-1.393	3.189
C18	0.846	-1.226	0.408
C19	1.667	-0.119	0.927
C20	3.093	-2.844	0.981
H21	-0.826	-0.729	1.676
H22	3.285	-2.982	-0.080
H23	-0.591	1.725	1.299
C24	-1.092	0.270	-0.201
C25	-1.937	1.178	-2.280
H26	3.520	-3.688	1.522
F27	-3.552	3.864	-2.492
F28	-1.613	4.760	-2.238
N29	2.315	0.724	1.386
C30	-0.647	-0.912	0.615
C31	-1.808	2.464	-1.769

Bonds of each atom but hydrogen, with their lengths:
F1: C14 1.338
O2: H10 0.966, C18 1.415
C4: H8 1.083, C24 1.395, C25 1.389
C6: H3 1.089, H5 1.090, P13 1.835, H17 1.091
C9: C16 1.388, H23 1.082, C24 1.396
P13: C6 1.835, C18 1.885, C20 1.832
C14: F1 1.338, F27 1.341, F28 1.336, C31 1.499
C16: C9 1.388, H15 1.080, C31 1.391
C18: O2 1.415, P13 1.885, C19 1.473, C30 1.540
C19: C18 1.473, N29 1.158
C20: H7 1.090, P13 1.832, H22 1.087, H26 1.090
C24: C4 1.395, C9 1.396, C30 1.504
C25: C4 1.389, H12 1.080, C31 1.390
F27: C14 1.341
F28: C14 1.336
N29: C19 1.158
C30: H11 1.090, C18 1.540, H21 1.091, C24 1.504
C31: C14 1.499, C16 1.391, C25 1.390

Triple bond: C19#N29
Aromatic bonds: C4:C24, C4:C25, C9:C16, C9:C24, C16:C31, C25:C31

SMILES: CP(C)[C@](O)(C#N)Cc1ccc(C(F)(F)F)cc1

Atoms in the order of the SMILES: C6, P13, C20, C18, O2, C19, N29, C30, C24, C9, C16, C31, C14, F27, F28, F1, C25, C4

---

atom	x (Å)	y (Å)	z (Å)
H1	-0.925	1.157	-3.503
C2	-0.648	0.305	2.008
H3	2.054	2.031	4.168
C4	-1.023	-2.248	-3.021
C5	-1.004	0.927	3.196
H6	-0.406	-4.407	-3.335
C7	-0.401	2.207	5.197
C8	-0.615	0.128	-3.626
C9	1.647	0.923	2.376
C10	-0.685	-3.393	-3.191
C11	0.683	0.302	1.570
C12	1.125	-0.320	0.324
S13	-1.302	-0.419	-1.020
H14	2.187	-0.518	0.260
C15	0.397	-0.187	-4.431
H16	2.682	0.916	2.060
C17	1.301	1.550	3.560
C18	0.407	-0.646	-0.765
H19	-1.412	-0.204	1.443
H20	-2.032	0.919	3.528
H21	0.918	-1.097	-1.606
C22	-1.395	-0.857	-2.802
H23	-2.460	-0.735	-3.007
H24	0.716	-1.211	-4.559
H25	0.918	0.580	-4.985
N26	-0.698	2.733	6.185
C27	-0.033	1.558	3.973

Bonds of each atom but hydrogen, with their lengths:
C2: C5 1.387, C11 1.401, H19 1.078
C4: C10 1.206, C22 1.456
C5: C2 1.387, H20 1.080, C27 1.395
C7: N26 1.158, C27 1.433
C8: H1 1.082, C15 1.331, C22 1.503
C9: C11 1.402, H16 1.082, C17 1.384
C10: C4 1.206, H6 1.061
C11: C2 1.401, C9 1.402, C12 1.461
C12: C11 1.461, H14 1.082, C18 1.345
S13: C18 1.743, C22 1.837
C15: C8 1.331, H24 1.080, H25 1.080
C17: H3 1.081, C9 1.384, C27 1.396
C18: C12 1.345, S13 1.743, H21 1.082
C22: C4 1.456, C8 1.503, S13 1.837, H23 1.091
N26: C7 1.158
C27: C5 1.395, C7 1.433, C17 1.396

Double bonds: C8=C15, C12=C18
Triple bonds: C4#C10, C7#N26
Aromatic bonds: C2:C5, C2:C11, C5:C27, C9:C11, C9:C17, C17:C27

SMILES: C#C[C@H](C=C)S/C=C\c1ccc(C#N)cc1

Atoms in the order of the SMILES: C10, C4, C22, C8, C15, S13, C18, C12, C11, C2, C5, C27, C7, N26, C17, C9